## Reaction enthalpies from bond strengths, computed (isolated molecules, 298.15 K, bond dissociation enthalpies in kJ/mol, from a machine-learned potential, ±3 kJ/mol)

OB(O)c1nccc(C(O)c2ccccc2)n1 + S → OC(S)c1ccccc1 + OB(O)c1ncccn1: ΔH 36.3 kJ/mol
  broken: C-C in OB(O)c1nccc(C(O)c2ccccc2)n1 355.6, S-H in S 380.5
  formed: C-S in OC(S)c1ccccc1 252.9, C-H in OB(O)c1ncccn1 446.9